Effects of one substituent, computed (gas phase, 298.15 K, machine-learned potential, ±2 kJ/mol):

**Bond dissociation enthalpy**

substituent: molecule, product, bond dissociation enthalpy (kJ/mol)
- hydroxymethyl: CC(=O)NCCCCCCO, CC(=O)NCCC[CH]CCO + [H], 398
- chloro: CC(=O)NCCCCCCl, CC(=O)NCCC[CH]CCl + [H], 405
- methoxy: COCCCCCNC(C)=O, COC[CH]CCCNC(C)=O + [H], 406
- methylthio: CSCCCCCNC(C)=O, CSC[CH]CCCNC(C)=O + [H], 408
- formyl: CC(=O)NCCCCCC=O, CC(=O)NCCC[CH]CC=O + [H], 410

- mercapto: N#Cc1nc2ccc(S)cc2[nH]1, N#CC1=Nc2ccc(S)cc2[N]1 + [H], 399
- ethynyl: C#Cc1ccc2nc(C#N)[nH]c2c1, C#Cc1ccc2c(c1)[N]C(C#N)=N2 + [H], 412
- fluoro: N#Cc1nc2ccc(F)cc2[nH]1, N#CC1=Nc2ccc(F)cc2[N]1 + [H], 413
- acetyl: CC(=O)c1ccc2nc(C#N)[nH]c2c1, CC(=O)c1ccc2c(c1)[N]C(C#N)=N2 + [H], 422
- trifluoromethyl: N#Cc1nc2ccc(C(F)(F)F)cc2[nH]1, N#CC1=Nc2ccc(C(F)(F)F)cc2[N]1 + [H], 427

**Hydrogenation of the C#C bond to C=C with [H][H]**

substituent: molecule, product, reaction enthalpy (kJ/mol)
- cyanomethyl: N#CCC#CCN, N#CCC=CCN, -182
- chloromethyl: NCC#CCCl, NCC=CCCl, -178
- oxiranyl: NCC#CC1CO1, NCC=CC1CO1, -176
- isopropyl: CC(C)C#CCN, CC(C)C=CCN, -166
- allyl: C=CCC#CCN, C=CCC=CCN, -165